# Vibrations (computed, isolated molecules, harmonic)

## Cl/C=C/C=C/C=C/Br, C6H6BrCl

Frequencies (harmonic, cm-1): 44, 58, 151, 159, 161, 231, 279, 339, 374, 459, 539, 767, 768, 807, 862, 880, 931, 959, 1012, 1155, 1160, 1200, 1241, 1304, 1314, 1328, 1334, 1600, 1653, 1674, 3150, 3155, 3176, 3178, 3210, 3213
Zero-point energy: 2.717 eV
Entropy at 298.15 K (vibrations below 60 cm^-1 counted as 60): 407.8 J/(mol K)
Rotational constants (GHz): 19.057, 0.195, 0.193

## Cl/C=C/C=C/C=C/C1CC1, C9H11Cl

Frequencies (harmonic, cm-1): 42, 57, 60, 126, 153, 172, 241, 273, 298, 347, 435, 446, 521, 595, 777, 786, 819, 827, 852, 859, 888, 921, 935, 972, 1017, 1024, 1050, 1080, 1109, 1133, 1162, 1180, 1204, 1215, 1231, 1266, 1313, 1324, 1331, 1358, 1413, 1472, 1515, 1619, 1672, 1694, 3132, 3143, 3146, 3148, 3154, 3157, 3160, 3174, 3211, 3235, 3248
Zero-point energy: 4.692 eV
Entropy at 298.15 K (vibrations below 60 cm^-1 counted as 60): 437.8 J/(mol K)
Rotational constants (GHz): 7.059, 0.250, 0.246

## Cl/C=C/C=C\C=C/C1CC1, C9H11Cl

Frequencies (harmonic, cm-1): 37, 69, 92, 132, 178, 196, 235, 280, 335, 390, 410, 496, 584, 706, 768, 782, 786, 830, 839, 863, 879, 914, 948, 966, 979, 988, 1003, 1052, 1078, 1121, 1140, 1164, 1205, 1221, 1227, 1264, 1281, 1315, 1348, 1428, 1471, 1474, 1512, 1619, 1674, 1684, 3133, 3143, 3146, 3148, 3158, 3169, 3189, 3198, 3209, 3231, 3244
Zero-point energy: 4.707 eV
Entropy at 298.15 K (vibrations below 60 cm^-1 counted as 60): 427.4 J/(mol K)
Rotational constants (GHz): 1.392, 0.707, 0.504

## Cl/C=C/C=C/C=C/c1ccccc1, C12H11Cl

Frequencies (harmonic, cm-1): 20, 40, 44, 106, 130, 163, 220, 220, 270, 310, 366, 407, 412, 452, 514, 564, 626, 628, 699, 757, 790, 845, 846, 854, 866, 892, 926, 935, 971, 986, 1003, 1016, 1019, 1050, 1100, 1159, 1168, 1175, 1201, 1211, 1242, 1265, 1312, 1323, 1325, 1333, 1357, 1374, 1484, 1532, 1613, 1629, 1647, 1669, 1676, 3141, 3144, 3150, 3161, 3174, 3175, 3183, 3192, 3200, 3210, 3211
Zero-point energy: 5.188 eV
Entropy at 298.15 K (vibrations below 60 cm^-1 counted as 60): 467.6 J/(mol K)
Rotational constants (GHz): 4.365, 0.154, 0.148

## Cl/C=C/C=C/C=C\c1ccccc1, C12H11Cl

Frequencies (harmonic, cm-1): 30, 40, 84, 95, 121, 194, 211, 252, 260, 319, 391, 414, 454, 468, 537, 546, 626, 692, 713, 746, 784, 800, 827, 862, 864, 886, 939, 943, 979, 992, 1006, 1016, 1022, 1049, 1095, 1104, 1170, 1173, 1200, 1205, 1224, 1257, 1308, 1315, 1325, 1332, 1357, 1443, 1480, 1531, 1607, 1625, 1650, 1665, 1672, 3146, 3148, 3165, 3172, 3176, 3176, 3183, 3192, 3200, 3209, 3211
Zero-point energy: 5.200 eV
Entropy at 298.15 K (vibrations below 60 cm^-1 counted as 60): 464.5 J/(mol K)
Rotational constants (GHz): 1.619, 0.214, 0.194

## Cl/C=C/C=C/C=C/c1ccncc1, C11H10ClN

Frequencies (harmonic, cm-1): 23, 43, 44, 106, 130, 166, 218, 220, 269, 308, 368, 383, 410, 451, 536, 564, 623, 677, 745, 787, 814, 854, 859, 873, 876, 899, 934, 970, 981, 1003, 1008, 1020, 1090, 1108, 1161, 1168, 1208, 1234, 1247, 1264, 1275, 1314, 1324, 1333, 1353, 1377, 1445, 1530, 1595, 1620, 1641, 1669, 1676, 3147, 3148, 3151, 3162, 3173, 3175, 3177, 3193, 3203, 3211
Zero-point energy: 4.869 eV
Entropy at 298.15 K (vibrations below 60 cm^-1 counted as 60): 466.2 J/(mol K)
Rotational constants (GHz): 4.520, 0.153, 0.148